Electron affinities of radicals, computed (isolated molecules, 298.15 K, from a machine-learned potential, ±0.4 kcal/mol)

radical	anion	electron affinity (kcal/mol)
CC(=NO)C([O])=O	CC(=NO)C(=O)[O-]	83.8